**Calculated bonds broken and formed (isolated molecules, 298.15 K, bond dissociation enthalpies in kcal/mol, from a machine-learned potential, ±0.5 kcal/mol)**

C=Cc1ccc(S)nn1 + OO (hydrogen peroxide) -> C=CO (vinyl alcohol) + Oc1ccc(S)nn1: ΔH -60.8 kcal/mol
  broken: C-C in C=Cc1ccc(S)nn1 114.2, O-O in OO (hydrogen peroxide) 50.1
  formed: C-O in C=CO (vinyl alcohol) 109.7, C-O in Oc1ccc(S)nn1 115.4

CCC1CCOCC1 + [H][H] (hydrogen) -> CC1CCOCC1 + C (methane): ΔH -10.9 kcal/mol
  broken: C-C in CCC1CCOCC1 89.4, H-H in [H][H] (hydrogen) 104.1
  formed: C-H in CC1CCOCC1 99.7, C-H in C (methane) 104.7